Conformers, computed (isolated molecules, atoms numbered as in the SMILES, hydrogens last, from a machine-learned potential, ±0.004 eV)

**C/C(O)=C/C(=O)CN(C)C**

conformer	shape	relative energy (eV)
1	C1-C2-O3-H14 -180°; C2-C4-C5-O6 0°; C4-C5-C7-N8 -31°; C5-C7-N8-C9 -70°; hydrogen bond O3-H···O6 1.64 Å	0.000
2	C1-C2-O3-H14 -180°; C2-C4-C5-O6 0°; C4-C5-C7-N8 180°; C5-C7-N8-C9 -66°; hydrogen bond O3-H···O6 1.66 Å	0.075
3	C1-C2-O3-H14 180°; C2-C4-C5-O6 -1°; C4-C5-C7-N8 178°; C5-C7-N8-C9 166°; hydrogen bond O3-H···O6 1.66 Å	0.086
4	C1-C2-O3-H14 180°; C2-C4-C5-O6 -1°; C4-C5-C7-N8 -96°; C5-C7-N8-C9 -65°; hydrogen bond O3-H···O6 1.63 Å	0.103
5	C1-C2-O3-H14 165°; C2-C4-C5-O6 177°; C4-C5-C7-N8 56°; C5-C7-N8-C9 -175°; hydrogen bond O3-H···N8 1.63 Å	0.107

**C/C(O)=C\C(=O)CN(C)C**

conformer	shape	relative energy (eV)
1	C1-C2-O3-H14 -179°; C2-C4-C5-O6 4°; C4-C5-C7-N8 38°; C5-C7-N8-C9 -170°	0.000
2	C1-C2-O3-H14 -180°; C2-C4-C5-O6 1°; C4-C5-C7-N8 -35°; C5-C7-N8-C9 -69°	0.000
3	C1-C2-O3-H14 1°; C2-C4-C5-O6 2°; C4-C5-C7-N8 37°; C5-C7-N8-C9 68°	0.058
4	C1-C2-O3-H14 180°; C2-C4-C5-O6 0°; C4-C5-C7-N8 178°; C5-C7-N8-C9 66°	0.075

**C/C(O)=C/C(=O)C[SiH3]**

conformer	shape	relative energy (eV)
1	C1-C2-O3-H12 -179°; C2-C4-C5-O6 1°; C4-C5-C7-Si8 84°; hydrogen bond O3-H···O6 1.64 Å	0.000
2	C1-C2-O3-H12 180°; C2-C4-C5-O6 0°; C4-C5-C7-Si8 150°; hydrogen bond O3-H···O6 1.64 Å	0.046

**C/C(O)=C/C(=O)Cc1ccc(C#N)cc1**

conformer	shape	relative energy (eV)
1	C1-C2-O3-H19 180°; C2-C4-C5-O6 0°; C4-C5-C7-C8 -84°; C5-C7-C8-C9 -64°; hydrogen bond O3-H···O6 1.65 Å	0.000
2	C1-C2-O3-H19 -180°; C2-C4-C5-O6 0°; C4-C5-C7-C8 -85°; C5-C7-C8-C9 118°; hydrogen bond O3-H···O6 1.65 Å	0.000
3	C1-C2-O3-H19 -180°; C2-C4-C5-O6 0°; C4-C5-C7-C8 -70°; C5-C7-C8-C9 -63°; hydrogen bond O3-H···O6 1.66 Å	0.003
4	C1-C2-O3-H19 180°; C2-C4-C5-O6 0°; C4-C5-C7-C8 165°; C5-C7-C8-C9 72°; hydrogen bond O3-H···O6 1.66 Å	0.028
5	C1-C2-O3-H19 -180°; C2-C4-C5-O6 0°; C4-C5-C7-C8 -173°; C5-C7-C8-C9 -87°; hydrogen bond O3-H···O6 1.67 Å	0.032

**C/C(O)=C\C(=O)Cc1ccc(C#N)cc1**

conformer	shape	relative energy (eV)
1	C1-C2-O3-H19 -180°; C2-C4-C5-O6 2°; C4-C5-C7-C8 -76°; C5-C7-C8-C9 113°	0.000
2	C1-C2-O3-H19 178°; C2-C4-C5-O6 -4°; C4-C5-C7-C8 63°; C5-C7-C8-C9 -120°	0.001
3	C1-C2-O3-H19 179°; C2-C4-C5-O6 -2°; C4-C5-C7-C8 -75°; C5-C7-C8-C9 -67°	0.002
4	C1-C2-O3-H19 -1°; C2-C4-C5-O6 1°; C4-C5-C7-C8 -73°; C5-C7-C8-C9 114°	0.027
5	C1-C2-O3-H19 0°; C2-C4-C5-O6 -1°; C4-C5-C7-C8 -83°; C5-C7-C8-C9 -66°	0.029

**CCC(=O)/C=C(\O)B(O)O**

conformer	shape	relative energy (eV)
1	C1-C2-C3-O4 -101°; C2-C3-C5-C6 -178°; C5-C6-O7-H17 0°; C5-C6-B8-O9 -1°; C6-B8-O9-H18 180°; hydrogen bond O7-H···O4 1.68 Å	0.000
2	C1-C2-C3-O4 -98°; C2-C3-C5-C6 -177°; C5-C6-O7-H17 0°; C5-C6-B8-O9 -178°; C6-B8-O9-H18 0°; hydrogen bond O7-H···O4 1.66 Å	0.130
3	C1-C2-C3-O4 -94°; C2-C3-C5-C6 -179°; C5-C6-O7-H17 0°; C5-C6-B8-O9 -26°; C6-B8-O9-H18 -5°; hydrogen bond O7-H···O4 1.68 Å	0.218
4	C1-C2-C3-O4 0°; C2-C3-C5-C6 -1°; C5-C6-O7-H17 -180°; C5-C6-B8-O9 0°; C6-B8-O9-H18 -180°; hydrogen bond O7-H···O10 2.13 Å	0.526
5	C1-C2-C3-O4 -101°; C2-C3-C5-C6 5°; C5-C6-O7-H17 179°; C5-C6-B8-O9 0°; C6-B8-O9-H18 -180°; hydrogen bond O7-H···O10 2.13 Å	0.566